Bond dissociation enthalpy by substituent (computed, gas phase, 298.15 K, ±2 kJ/mol)

| substituent | molecule | product | bond dissociation enthalpy (kJ/mol) |
| --- | --- | --- | --- |
| bromo | C=CC(O)C(=O)OCBr | C=C[C](O)C(=O)OCBr + [H] | 298.6 |
| nitro | C=CC(O)C(=O)OC[N+](=O)[O-] | C=C[C](O)C(=O)OC[N+](=O)[O-] + [H] | 301.9 |
| fluoro | C=CC(O)C(=O)OCF | C=C[C](O)C(=O)OCF + [H] | 302.2 |
| hydroxy | C=CC(O)C(=O)OCO | C=C[C](O)C(=O)OCO + [H] | 302.7 |
| methoxy | C=CC(O)C(=O)OCOC | C=C[C](O)C(=O)OCOC + [H] | 303.6 |
| trifluoromethyl | C=CC(O)C(=O)OCC(F)(F)F | C=C[C](O)C(=O)OCC(F)(F)F + [H] | 303.9 |
| acetoxy | C=CC(O)C(=O)OCOC(C)=O | C=C[C](O)C(=O)OCOC(C)=O + [H] | 304.1 |
| H | C=CC(O)C(=O)OC | C=C[C](O)C(=O)OC + [H] | 304.3 |
| methyl | C=CC(O)C(=O)OCC | C=C[C](O)C(=O)OCC + [H] | 304.5 |
| dimethylamino | C=CC(O)C(=O)OCN(C)C | C=C[C](O)C(=O)OCN(C)C + [H] | 304.6 |
| vinyl | C=CCOC(=O)C(O)C=C | C=CCOC(=O)[C](O)C=C + [H] | 304.7 |
| acetyl | C=CC(O)C(=O)OCC(C)=O | C=C[C](O)C(=O)OCC(C)=O + [H] | 304.7 |
| phenyl | C=CC(O)C(=O)OCc1ccccc1 | C=C[C](O)C(=O)OCc1ccccc1 + [H] | 305.0 |
| cyclopropyl | C=CC(O)C(=O)OCC1CC1 | C=C[C](O)C(=O)OCC1CC1 + [H] | 305.0 |
| isopropyl | C=CC(O)C(=O)OCC(C)C | C=C[C](O)C(=O)OCC(C)C + [H] | 305.3 |
| benzyl | C=CC(O)C(=O)OCCc1ccccc1 | C=C[C](O)C(=O)OCCc1ccccc1 + [H] | 305.5 |
| tert-butyl | C=CC(O)C(=O)OCC(C)(C)C | C=C[C](O)C(=O)OCC(C)(C)C + [H] | 305.9 |
| methylsulfonyl | C=CC(O)C(=O)OCS(C)(=O)=O | C=C[C](O)C(=O)OCS(C)(=O)=O + [H] | 306.8 |
| acetamido | C=CC(O)C(=O)OCNC(C)=O | C=C[C](O)C(=O)OCNC(C)=O + [H] | 310.5 |
| mercapto | C=CC(O)C(=O)OCS | C=C[C](O)C(=O)OCS + [H] | 311.1 |

| substituent | molecule | product | bond dissociation enthalpy (kJ/mol) |
| --- | --- | --- | --- |
| hydroxymethyl | NCC1CN(CO)CCO1 | NCC1[CH]N(CO)CCO1 + [H] | 383.5 |
| vinyl | C=CN1CCOC(CN)C1 | C=CN1[CH]C(CN)OCC1 + [H] | 384.6 |
| methylthio | CSN1CCOC(CN)C1 | CSN1[CH]C(CN)OCC1 + [H] | 384.7 |
| aminomethyl | NCC1CN(CN)CCO1 | NCC1[CH]N(CN)CCO1 + [H] | 385.0 |
| H | NCC1CNCCO1 | NCC1[CH]NCCO1 + [H] | 385.6 |
| phenyl | NCC1CN(c2ccccc2)CCO1 | NCC1[CH]N(c2ccccc2)CCO1 + [H] | 386.5 |
| carbamoyl | NCC1CN(C(N)=O)CCO1 | NCC1[CH]N(C(N)=O)CCO1 + [H] | 387.0 |
| methyl | CN1CCOC(CN)C1 | CN1[CH]C(CN)OCC1 + [H] | 388.3 |
| ethyl | CCN1CCOC(CN)C1 | CCN1[CH]C(CN)OCC1 + [H] | 388.3 |
| acetyl | CC(=O)N1CCOC(CN)C1 | CC(=O)N1[CH]C(CN)OCC1 + [H] | 388.4 |
| isopropyl | CC(C)N1CCOC(CN)C1 | CC(C)N1[CH]C(CN)OCC1 + [H] | 389.5 |
| methoxycarbonyl | COC(=O)N1CCOC(CN)C1 | COC(=O)N1[CH]C(CN)OCC1 + [H] | 393.5 |
| nitro | NCC1CN([N+](=O)[O-])CCO1 | NCC1[CH]N([N+](=O)[O-])CCO1 + [H] | 394.2 |
| formyl | NCC1CN(C=O)CCO1 | NCC1[CH]N(C=O)CCO1 + [H] | 394.8 |
| mercapto | NCC1CN(S)CCO1 | NCC1[CH]N(S)CCO1 + [H] | 395.7 |
| carboxy | NCC1CN(C(=O)O)CCO1 | NCC1[CH]N(C(=O)O)CCO1 + [H] | 396.5 |
| acetamido | CC(=O)NN1CCOC(CN)C1 | CC(=O)NN1[CH]C(CN)OCC1 + [H] | 396.8 |
| cyano | N#CN1CCOC(CN)C1 | N#CN1[CH]C(CN)OCC1 + [H] | 400.2 |
| trifluoromethyl | NCC1CN(C(F)(F)F)CCO1 | NCC1[CH]N(C(F)(F)F)CCO1 + [H] | 402.6 |
| acetoxy | CC(=O)ON1CCOC(CN)C1 | CC(=O)ON1[CH]C(CN)OCC1 + [H] | 403.1 |